**Electron affinities of radicals, calculated (gas phase, 298.15 K, ±0.5 kcal/mol)**

{"radical": "CC#CC([O])=CC(C)=O", "anion": "CC#CC([O-])=CC(C)=O", "electron_affinity_kcal_per_mol": 68.0}
{"radical": "CN(C)CC=CC[NH]", "anion": "CN(C)CC=CC[NH-]", "electron_affinity_kcal_per_mol": 22.4}